**Electron affinities of radicals, calculated (gas phase, 298.15 K, ±3 kJ/mol)**

radical,anion,electron affinity (kJ/mol)
O=C([N]c1ccccn1)NC(Cc1cnc[nH]1)Cc1nc(O)cs1,O=C([N-]c1ccccn1)NC(Cc1cnc[nH]1)Cc1nc(O)cs1,354.1
O=C([N]C(Cc1cnc[nH]1)Cc1nc(O)cs1)Nc1ccccn1,O=C([N-]C(Cc1cnc[nH]1)Cc1nc(O)cs1)Nc1ccccn1,330.2
O=C(Nc1ccccn1)NC(CC1=CN=C[N]1)Cc1nc(O)cs1,O=C(Nc1ccccn1)NC(Cc1cnc[n-]1)Cc1nc(O)cs1,282.1
[O]c1csc(CC(Cc2cnc[nH]2)NC(=O)Nc2ccccn2)n1,O=C(Nc1ccccn1)NC(Cc1cnc[nH]1)Cc1nc([O-])cs1,282.3